Distorted molecules, calculated positions (bohr) and forces (hartree/bohr, ±0.00018). Atoms in the order of the SMILES, hydrogens last

N=C/C=C\c1ccccc1

Energy above the relaxed shape: 0.1541 hartree

19
positions, forces
N 4.582 -5.302 -2.051 0.0767 -0.0363 -0.0301
C 3.040 -3.847 -1.064 -0.0211 0.1062 -0.0539
C 0.622 -4.561 0.334 0.1006 0.0260 -0.0537
C -0.983 -2.765 0.938 -0.0475 -0.1379 0.0264
C -1.049 -0.272 1.108 -0.0121 0.1509 -0.0402
C 1.155 1.268 1.414 -0.0521 0.0476 0.0021
C 0.607 4.183 1.325 0.0673 -0.0554 -0.0162
C -1.661 5.241 0.491 0.0446 -0.0186 0.0247
C -3.658 3.613 -0.009 -0.0269 -0.0045 -0.0071
C -3.511 0.977 0.131 0.0261 0.0035 0.0394
H 6.191 -4.604 -3.331 -0.0645 -0.0125 0.0449
H 3.115 -1.470 -2.304 -0.0096 -0.0558 0.0496
H 0.567 -6.503 -0.119 -0.0270 -0.0240 0.0171
H -2.648 -3.807 1.543 -0.0161 0.0118 0.0002
H 3.037 0.311 1.802 -0.0277 0.0239 -0.0017
H 2.476 5.285 1.412 -0.0375 -0.0095 0.0052
H -1.713 7.286 0.470 -0.0088 -0.0028 -0.0052
H -5.433 4.606 -0.487 0.0068 -0.0165 -0.0008
H -5.350 -0.071 -0.055 0.0287 0.0038 -0.0004

C=CC(C=C)S/C=C/C(F)(F)F

Energy above the relaxed shape: 0.0760 hartree

21
positions, forces
C 1.101 -1.550 -4.235 -0.0603 -0.0401 -0.1290
C 2.090 -1.633 -2.092 0.0762 -0.0449 0.1113
C 2.470 0.576 -0.345 0.0034 -0.0201 -0.0205
C 5.200 0.687 0.463 -0.0190 0.1706 -0.0443
C 6.359 3.166 0.315 -0.0093 -0.1127 0.0155
S 0.780 -0.038 2.511 -0.0335 0.0038 0.0114
C -2.382 -0.432 1.330 0.0280 0.0102 0.0541
C -4.427 -0.330 2.798 0.0567 0.0351 0.0522
C -6.868 -0.751 1.900 -0.0611 0.0650 -0.1097
F -8.101 -2.427 2.970 -0.0377 -0.0681 0.0446
F -6.984 -1.272 -0.743 0.0151 -0.0009 0.0333
F -8.473 1.387 1.966 0.0269 -0.0113 0.0107
H 0.900 -3.370 -5.536 0.0061 0.0435 0.0310
H 0.187 0.131 -4.962 0.0027 0.0015 -0.0020
H 3.012 -3.505 -1.321 -0.0211 0.0372 -0.0160
H 1.802 2.277 -1.379 0.0085 -0.0044 0.0147
H 6.156 -0.733 1.245 0.0318 -0.0599 0.0289
H 5.512 4.760 -0.552 -0.0062 0.0101 -0.0024
H 8.302 3.081 0.970 -0.0011 0.0154 -0.0032
H -2.410 -0.875 -0.549 -0.0074 -0.0125 -0.0466
H -4.357 0.400 4.843 0.0015 -0.0175 -0.0338

C=C(C)C(=C=O)CP(C)C

Energy above the relaxed shape: 0.0632 hartree

23
positions, forces
C 0.859 4.348 1.990 -0.0442 -0.0006 -0.0575
C 1.142 2.085 2.903 0.0274 -0.0423 0.0478
C 2.824 1.629 5.202 0.0314 0.0447 0.0069
C -0.053 -0.205 2.067 -0.0231 -0.0554 -0.0155
C 0.342 -2.456 3.329 -0.0182 0.1309 -0.0680
O 0.885 -4.358 4.068 0.0176 -0.0901 0.0410
C -1.951 -0.364 -0.287 0.0487 0.1222 0.0449
P -0.202 0.294 -3.298 -0.0338 -0.0350 -0.0084
C -3.199 -0.208 -5.336 0.0751 -0.0990 0.0141
C 1.039 -3.019 -3.637 -0.0214 -0.0020 0.0667
H 1.713 5.913 2.727 0.0228 0.0364 0.0183
H -0.367 4.585 0.318 0.0085 0.0040 0.0111
H 1.712 0.990 6.780 -0.0021 -0.0121 0.0055
H 3.694 3.491 5.939 -0.0164 -0.0240 -0.0153
H 4.553 0.469 4.876 -0.0199 -0.0007 -0.0010
H -3.192 1.489 0.158 0.0174 -0.0443 -0.0164
H -2.989 -1.950 -0.188 -0.0386 -0.0564 -0.0035
H -4.307 1.229 -5.160 -0.0681 0.0938 0.0087
H -4.277 -1.933 -4.690 0.0156 0.0151 -0.0072
H -2.597 -0.441 -7.264 -0.0004 -0.0015 -0.0082
H 1.879 -3.436 -5.343 0.0162 -0.0066 -0.0393
H 2.452 -3.321 -2.107 -0.0026 0.0066 -0.0113
H -0.427 -4.476 -3.115 0.0082 0.0163 -0.0132

CC(=O)O[C@H](C)CC(N)=O

Energy above the relaxed shape: 0.0398 hartree

21
positions, forces
C -5.701 -2.023 0.355 -0.1065 -0.0517 -0.0209
C -3.265 -1.253 0.772 0.1128 0.0464 0.0138
O -1.927 -1.822 2.551 -0.0083 -0.0087 0.0016
O -2.314 0.387 -1.000 -0.0237 -0.0174 -0.0020
C 0.202 1.205 -0.623 0.0104 0.0423 0.0367
C 0.507 3.586 -2.202 -0.0079 0.0099 -0.0326
C 2.161 -0.835 -1.267 0.0072 0.0146 0.0711
C 4.492 -0.574 0.553 0.0031 0.0113 0.0260
N 4.117 -1.445 3.079 -0.0641 -0.0059 -0.0566
O 6.469 0.496 -0.067 -0.0277 -0.0194 0.0036
H -6.315 -3.300 1.936 0.0051 0.0153 -0.0164
H -7.055 -0.437 0.168 0.0099 -0.0076 0.0015
H -5.896 -3.158 -1.458 0.0051 0.0154 0.0203
H 0.360 1.952 1.434 0.0000 -0.0231 -0.0295
H 2.413 4.368 -2.097 0.0014 -0.0057 0.0054
H 0.229 3.130 -4.286 -0.0011 0.0062 0.0252
H -0.796 5.174 -1.654 0.0086 -0.0213 -0.0043
H 2.859 -0.513 -3.037 0.0149 0.0007 -0.0497
H 1.300 -2.626 -0.968 -0.0037 -0.0169 -0.0037
H 2.147 -1.781 3.595 0.0566 0.0101 -0.0073
H 5.455 -0.907 4.256 0.0078 0.0053 0.0178

O=[N+]([O-])c1ccc(/C=C/C=C/C=C/CCO)cc1

Energy above the relaxed shape: 0.3687 hartree

33
positions, forces
O 5.385 13.682 -2.215 -0.0192 -0.0084 -0.0135
N 3.132 12.728 -1.929 0.1151 0.1597 -0.0057
O 1.433 14.213 -1.828 -0.0618 -0.0053 -0.0034
C 3.305 10.401 -1.302 -0.1006 -0.1672 0.0311
C 0.626 8.995 -0.766 0.1300 0.2811 -0.0398
C 0.496 6.774 -0.879 -0.0580 -0.3220 0.0648
C 2.576 4.954 -0.653 0.0332 0.0956 -0.0178
C 2.670 2.444 0.055 -0.0331 -0.0727 -0.0246
C 0.356 1.024 0.194 0.2296 -0.0635 0.0250
C 0.624 -1.694 0.516 0.0899 0.0205 0.0182
C -1.290 -3.147 0.924 -0.0744 -0.0790 0.0017
C -0.924 -6.151 1.265 -0.0961 0.1319 -0.0077
C -3.113 -7.279 1.641 -0.0177 0.0076 0.0243
C -3.282 -9.888 2.228 -0.0788 -0.0661 0.0452
C -4.746 -11.078 0.104 -0.0344 -0.1007 0.0542
O -7.493 -10.639 0.307 0.0266 -0.0282 -0.0520
C 4.807 6.268 -1.082 0.1230 -0.0319 -0.0014
C 5.391 8.911 -1.490 -0.0777 -0.0405 0.0184
H -0.785 10.197 -1.208 -0.0527 0.0396 0.0076
H -1.309 5.913 -0.046 0.0124 0.0096 -0.0312
H 4.674 1.498 -0.292 -0.0493 0.0160 0.0205
H -1.215 1.738 -0.148 -0.1439 0.0673 -0.0236
H 2.752 -2.705 0.916 -0.0594 0.0374 -0.0198
H -3.407 -2.282 0.933 0.0526 -0.0276 -0.0010
H 0.841 -6.805 1.237 0.0653 -0.0314 0.0028
H -5.072 -6.448 1.566 0.0307 0.0057 -0.0012
H -1.781 -11.085 2.154 0.0663 -0.0149 0.0031
H -4.220 -10.744 4.412 0.0191 0.0399 -0.0644
H -3.604 -11.414 -1.515 -0.0048 0.0411 -0.0406
H -4.656 -13.337 0.332 -0.0015 0.0337 0.0180
H -8.021 -12.149 -0.724 -0.0058 0.0367 0.0226
H 6.970 5.028 -1.023 -0.0713 0.0310 -0.0005
H 7.065 9.832 -1.791 0.0465 0.0049 -0.0092

C=C/C=C(/C(=O)C(=O)OC)c1ccc(OC)cc1

Energy above the relaxed shape: 0.3177 hartree

32
positions, forces
C -1.920 5.041 -5.193 -0.0031 0.0877 -0.0547
C -0.829 3.373 -3.737 -0.0188 -0.0204 0.0444
C -2.467 2.421 -1.718 0.0220 -0.0523 0.0422
C -1.582 0.311 -0.071 -0.1719 0.1610 -0.0731
C -3.278 -0.319 1.837 -0.0092 -0.0280 0.1126
O -2.630 -1.910 3.490 -0.0190 0.0172 -0.0262
C -5.774 1.106 2.556 0.0169 -0.3223 -0.5103
O -7.562 0.905 1.021 0.0005 -0.0313 -0.0293
O -5.995 2.297 4.108 -0.0253 0.3633 0.5346
C -8.424 3.471 4.944 -0.0277 -0.0218 -0.1035
C 0.545 -0.801 -0.348 0.2117 -0.1106 -0.0170
C 2.336 -1.209 1.612 -0.0396 0.0335 -0.0119
C 4.582 -2.341 1.173 0.0945 -0.0471 0.0766
C 5.388 -3.547 -0.939 -0.1341 0.0554 -0.0472
O 7.394 -4.692 -1.403 0.0568 -0.0395 -0.0559
C 9.150 -4.921 0.445 0.0039 0.0410 0.0559
C 3.404 -3.285 -3.050 0.2298 -0.1144 -0.0057
C 1.550 -1.987 -2.729 -0.2509 0.1216 0.0279
H -3.694 6.152 -4.928 0.0049 -0.0312 0.0091
H -0.935 6.192 -6.667 0.0031 -0.0225 0.0089
H 1.139 2.774 -3.805 -0.0083 -0.0003 -0.0068
H -4.399 3.304 -1.348 0.0301 -0.0171 -0.0100
H -8.994 4.889 3.349 0.0114 -0.0295 0.0332
H -9.835 1.937 5.034 0.0091 0.0071 -0.0085
H -8.374 4.273 6.675 0.0262 0.0265 0.0532
H 2.404 -0.374 3.471 -0.0240 0.0028 0.0016
H 5.910 -2.690 3.060 -0.0347 0.0164 -0.0514
H 10.668 -5.959 -0.105 0.0409 -0.0303 -0.0310
H 9.980 -3.011 1.064 -0.0198 -0.0256 -0.0023
H 8.309 -6.029 1.936 -0.0001 0.0063 0.0181
H 3.870 -3.984 -4.943 -0.0005 -0.0059 0.0110
H -0.005 -2.076 -4.230 0.0255 0.0100 0.0154

CO/C(CC(F)F)=N/CO

Energy above the relaxed shape: 0.0428 hartree

19
positions, forces
C -3.890 1.224 2.963 0.0041 0.0009 -0.0026
O -1.446 1.923 2.054 -0.0025 0.0213 0.0211
C -0.507 0.473 0.188 0.1576 0.2106 0.0993
C 2.100 1.372 -0.501 0.0063 0.0075 0.0042
C 3.952 0.840 1.597 -0.0012 0.0021 -0.0017
F 4.192 -1.702 1.917 0.0001 -0.0015 0.0001
F 6.266 1.735 0.945 0.0013 -0.0001 0.0001
N -1.625 -1.124 -0.611 -0.1588 -0.2693 -0.1495
C -0.619 -2.832 -2.712 0.0023 0.0274 0.0160
O -0.457 -1.494 -5.019 -0.0020 -0.0028 0.0054
H -5.278 1.360 1.454 -0.0006 0.0000 0.0006
H -3.865 -0.704 3.670 -0.0007 -0.0006 0.0006
H -4.309 2.552 4.465 -0.0002 -0.0001 0.0000
H 2.768 0.490 -2.228 0.0000 -0.0001 -0.0001
H 2.033 3.409 -0.785 0.0010 -0.0001 -0.0001
H 3.427 1.658 3.407 -0.0002 0.0000 -0.0001
H 1.307 -3.386 -2.243 -0.0008 -0.0007 0.0001
H -1.751 -4.534 -2.940 -0.0057 0.0054 0.0072
H -2.145 -1.043 -5.506 0.0001 -0.0001 -0.0006